## Isomers of C12H11NO4 (calculated, isolated molecules, 298.15 K, ±3 kJ/mol)

isomer	ΔH relative to the lowest isomer listed (kJ/mol)
C=C[C@H](C=O)O/C=C\c1ccc([N+](=O)[O-])cc1	450
COc1ccc(CC(=O)OC(=O)CC#N)cc1	46
C=CCC(=O)C(=O)Cc1ccc([N+](=O)[O-])cc1	355
C=C/C(O)=C/C(=O)Cc1ccc([N+](=O)[O-])cc1	317
N#Cc1ccc(CC(=O)OC(=O)CCO)cc1	5
COC(=O)CC(=O)OCc1ccc(C#N)cc1	0